Calculated deprotonation enthalpies of CN(C[N+](=O)[O-])C(=O)CC(=O)O (isolated molecules, 298.15 K, ±0.5 kcal/mol):

| ion formed | atom | deprotonation enthalpy (kcal/mol) |
| --- | --- | --- |
| CN(C[N+](=O)[O-])C(=O)[CH-]C(=O)O | C | 328.1 |
| CN(C[N+](=O)[O-])C(=O)CC(=O)[O-] | O | 329.4 |
| CN([CH-][N+](=O)[O-])C(=O)CC(=O)O | C | 331.8 |